# Geometry and vibrations, computed (gas phase, Å, at the energy minimum)

## Cl[C@@H]1CC[C@H]2OCN[C@H]2N1, C6H11ClN2O

Frequencies (harmonic, cm-1): 53, 106, 190, 233, 283, 352, 403, 439, 478, 502, 624, 669, 706, 736, 776, 823, 872, 888, 908, 967, 1001, 1013, 1052, 1083, 1103, 1120, 1140, 1170, 1174, 1228, 1237, 1262, 1290, 1330, 1335, 1348, 1364, 1373, 1388, 1398, 1413, 1471, 1488, 1495, 1503, 1532, 3033, 3048, 3060, 3064, 3068, 3113, 3121, 3140, 3146, 3534, 3577
Zero-point energy: 474 kJ/mol
Entropy at 298.15 K (vibrations below 60 cm^-1 counted as 60): 385.1 J/(mol K)
Rotational constants (GHz): 2.392, 0.789, 0.664

21
Cl[C@@H]1CC[C@H]2OCN[C@H]2N1 C6H11ClN2O
Cl -2.066 0.613 2.533
C -1.603 -0.391 1.027
C -0.454 -1.327 1.413
C 0.532 -1.445 0.257
C 1.140 -0.071 0.022
O 1.809 0.030 -1.232
C 0.930 0.747 -2.091
N 0.269 1.741 -1.273
C 0.046 1.038 -0.019
N -1.260 0.411 -0.077
H -2.526 -0.920 0.822
H -0.859 -2.293 1.707
H 0.061 -0.921 2.283
H 0.028 -1.778 -0.650
H 1.317 -2.163 0.488
H 1.872 0.148 0.801
H 1.515 1.198 -2.887
H 0.179 0.072 -2.506
H 0.912 2.504 -1.105
H 0.134 1.732 0.821
H -1.975 1.075 -0.334

## Cl[C@@H]1CC[C@H]2c3onnc3C[C@@H]2C1, C9H11ClN2O

Frequencies (harmonic, cm-1): 65, 106, 130, 184, 222, 255, 268, 299, 333, 339, 418, 493, 498, 524, 619, 651, 670, 702, 747, 757, 846, 861, 900, 920, 954, 974, 1004, 1064, 1071, 1087, 1118, 1121, 1165, 1176, 1198, 1226, 1243, 1258, 1287, 1304, 1322, 1344, 1348, 1356, 1375, 1375, 1388, 1405, 1446, 1468, 1486, 1491, 1505, 1507, 1608, 3012, 3031, 3038, 3040, 3046, 3060, 3099, 3102, 3110, 3116, 3119
Zero-point energy: 510 kJ/mol
Entropy at 298.15 K (vibrations below 60 cm^-1 counted as 60): 425.8 J/(mol K)
Rotational constants (GHz): 1.651, 0.430, 0.395

24
Cl[C@@H]1CC[C@H]2c3onnc3C[C@@H]2C1 C9H11ClN2O
Cl 0.183 2.063 2.441
C 0.360 2.174 0.645
C -1.008 1.999 -0.001
C -1.636 0.615 0.254
C -0.540 -0.435 0.424
C -0.739 -1.841 -0.031
O -1.690 -2.733 0.063
N -1.037 -3.982 -0.561
N 0.117 -3.663 -0.888
C 0.377 -2.351 -0.602
C 1.506 -1.370 -0.660
C 0.691 -0.069 -0.443
C 1.393 1.150 0.134
H 0.721 3.185 0.484
H -0.863 2.147 -1.074
H -1.677 2.787 0.339
H -2.282 0.354 -0.586
H -2.260 0.645 1.145
H -0.236 -0.466 1.475
H 2.220 -1.534 0.151
H 2.053 -1.364 -1.601
H 0.285 0.192 -1.426
H 2.007 1.629 -0.631
H 2.056 0.867 0.951

## Cl[C@@H]1CCC[C@@H](/C=N\c2ccccc2)CC1, C14H18ClN

Frequencies (harmonic, cm-1): 11, 18, 33, 72, 98, 122, 194, 225, 238, 276, 312, 326, 346, 376, 410, 455, 475, 504, 530, 544, 587, 629, 647, 671, 709, 774, 786, 809, 839, 848, 858, 882, 919, 930, 956, 976, 981, 999, 1016, 1025, 1042, 1046, 1060, 1070, 1096, 1112, 1145, 1155, 1170, 1187, 1189, 1216, 1219, 1254, 1266, 1281, 1300, 1311, 1324, 1349, 1350, 1364, 1378, 1385, 1392, 1405, 1410, 1423, 1483, 1484, 1489, 1494, 1503, 1509, 1524, 1628, 1646, 1710, 3006, 3021, 3029, 3039, 3050, 3051, 3065, 3072, 3079, 3084, 3085, 3098, 3105, 3179, 3185, 3193, 3200, 3210
Zero-point energy: 769 kJ/mol
Entropy at 298.15 K (vibrations below 60 cm^-1 counted as 60): 508.1 J/(mol K)
Rotational constants (GHz): 0.841, 0.232, 0.213

34
Cl[C@@H]1CCC[C@@H](/C=N\c2ccccc2)CC1 C14H18ClN
Cl -2.373 2.643 -2.824
C -2.573 1.035 -2.028
C -3.171 1.223 -0.641
C -2.166 1.572 0.456
C -1.558 0.338 1.120
C -0.586 -0.481 0.265
C -0.239 -1.732 1.025
N 0.902 -2.119 1.436
C 2.041 -1.330 1.156
C 2.575 -0.509 2.147
C 3.719 0.236 1.889
C 4.348 0.158 0.651
C 3.823 -0.676 -0.331
C 2.675 -1.419 -0.083
C -1.112 -0.871 -1.125
C -1.227 0.325 -2.073
H -3.292 0.514 -2.657
H -3.679 0.293 -0.369
H -3.945 1.985 -0.713
H -1.385 2.225 0.059
H -2.678 2.147 1.229
H -1.028 0.640 2.026
H -2.378 -0.312 1.446
H 0.326 0.102 0.118
H -1.080 -2.386 1.259
H 2.089 -0.462 3.112
H 4.121 0.879 2.660
H 5.240 0.736 0.455
H 4.307 -0.748 -1.295
H 2.266 -2.075 -0.840
H -0.407 -1.584 -1.557
H -2.066 -1.400 -1.038
H -1.048 0.011 -3.102
H -0.441 1.043 -1.833